Bond lengths and angles, computed (isolated molecules, atoms numbered as in the SMILES, hydrogens last)

**COCN(C)[C@@]12CCC[C@H]1SSC2**

bond: length (Å)
- C1-O2: 1.408
- O2-C3: 1.426
- C3-N4: 1.425
- N4-C5: 1.467
- N4-C6: 1.478
- C6-C7: 1.538
- C7-C8: 1.549
- C8-C9: 1.556
- C9-C10: 1.516
- C10-S11: 1.795
- S11-S12: 2.092
- S12-C13: 1.851
- C10-C6: 1.547
- C13-C6: 1.532
- C1-H14: 1.095
- C1-H15: 1.094
- C1-H16: 1.086
- C3-H17: 1.095
- C3-H18: 1.092
- C5-H19: 1.094
- C5-H20: 1.082
- C5-H21: 1.089
- C7-H22: 1.086
- C7-H23: 1.090
- C8-H24: 1.089
- C8-H25: 1.089
- C9-H26: 1.087
- C9-H27: 1.087
- C10-H28: 1.094
- C13-H29: 1.085
- C13-H30: 1.088

angle: value (degrees)
- C1-O2-C3: 111.0
- O2-C3-N4: 111.6
- C3-N4-C5: 109.3
- C3-N4-C6: 115.6
- C5-N4-C6: 117.0
- N4-C6-C7: 110.0
- N4-C6-C10: 112.3
- N4-C6-C13: 113.7
- C7-C6-C10: 96.3
- C7-C6-C13: 116.5
- C10-C6-C13: 106.6
- C6-C7-C8: 104.0
- C7-C8-C9: 105.9
- C8-C9-C10: 101.5

**COCN(C)CN[C@@H]1CC[C@@H](F)[C@@H](OC(=O)c2snnc2F)S1**

bond: length (Å)
- C1-O2: 1.408
- O2-C3: 1.422
- C3-N4: 1.426
- N4-C5: 1.456
- N4-C6: 1.453
- C6-N7: 1.452
- N7-C8: 1.432
- C8-C9: 1.516
- C9-C10: 1.526
- C10-C11: 1.512
- C11-F12: 1.390
- C11-C13: 1.514
- C13-O14: 1.436
- O14-C15: 1.338
- C15=O16: 1.203
- C15-C17: 1.473
- C17:S18: 1.691
- S18:N19: 1.666
- N19:N20: 1.296
- N20:C21: 1.347
- C21-F22: 1.312
- C13-S23: 1.798
- S23-C8: 1.860
- C21:C17: 1.374
- C1-H24: 1.095
- C1-H25: 1.095
- C1-H26: 1.086
- C3-H27: 1.093
- C3-H28: 1.095
- C5-H29: 1.089
- C5-H30: 1.095
- C5-H31: 1.089
- C6-H32: 1.095
- C6-H33: 1.095
- N7-H34: 1.011
- C8-H35: 1.089
- C9-H36: 1.093
- C9-H37: 1.091
- C10-H38: 1.089
- C10-H39: 1.091
- C11-H40: 1.091
- C13-H41: 1.088

angle: value (degrees)
- C1-O2-C3: 111.1
- O2-C3-N4: 111.0
- C3-N4-C5: 113.0
- C3-N4-C6: 113.2
- C5-N4-C6: 111.7
- N4-C6-N7: 109.7
- C6-N7-C8: 115.4
- N7-C8-C9: 111.6
- N7-C8-S23: 110.7
- C9-C8-S23: 110.3
- C8-C9-C10: 112.5
- C9-C10-C11: 112.5
- C10-C11-F12: 108.9
- C10-C11-C13: 113.8

**COCN(C)CN[C@@H]1CC[C@H](F)[C@H](OC(=O)c2snnc2F)S1**

bond: length (Å)
- C1-O2: 1.408
- O2-C3: 1.422
- C3-N4: 1.421
- N4-C5: 1.457
- N4-C6: 1.448
- C6-N7: 1.454
- N7-C8: 1.433
- C8-C9: 1.517
- C9-C10: 1.532
- C10-C11: 1.519
- C11-F12: 1.389
- C11-C13: 1.510
- C13-O14: 1.441
- O14-C15: 1.336
- C15=O16: 1.204
- C15-C17: 1.473
- C17:S18: 1.691
- S18:N19: 1.666
- N19:N20: 1.296
- N20:C21: 1.347
- C21-F22: 1.312
- C13-S23: 1.799
- S23-C8: 1.873
- C21:C17: 1.374
- C1-H24: 1.095
- C1-H25: 1.095
- C1-H26: 1.086
- C3-H27: 1.096
- C3-H28: 1.095
- C5-H29: 1.087
- C5-H30: 1.095
- C5-H31: 1.089
- C6-H32: 1.097
- C6-H33: 1.095
- N7-H34: 1.012
- C8-H35: 1.089
- C9-H36: 1.091
- C9-H37: 1.090
- C10-H38: 1.089
- C10-H39: 1.089
- C11-H40: 1.090
- C13-H41: 1.087

angle: value (degrees)
- C1-O2-C3: 111.2
- O2-C3-N4: 111.2
- C3-N4-C5: 113.5
- C3-N4-C6: 112.8
- C5-N4-C6: 112.5
- N4-C6-N7: 109.6
- C6-N7-C8: 115.0
- N7-C8-C9: 111.1
- N7-C8-S23: 110.4
- C9-C8-S23: 109.9
- C8-C9-C10: 113.4
- C9-C10-C11: 113.4
- C10-C11-F12: 108.9
- C10-C11-C13: 113.2

**COCN(C)COc1cccs1**

bond: length (Å)
- C1-O2: 1.414
- O2-C3: 1.399
- C3-N4: 1.448
- N4-C5: 1.456
- N4-C6: 1.407
- C6-O7: 1.449
- O7-C8: 1.346
- C8:C9: 1.368
- C9:C10: 1.428
- C10:C11: 1.360
- C11:S12: 1.722
- S12:C8: 1.727
- C1-H13: 1.086
- C1-H14: 1.090
- C1-H15: 1.094
- C3-H16: 1.093
- C3-H17: 1.096
- C5-H18: 1.087
- C5-H19: 1.088
- C5-H20: 1.094
- C6-H21: 1.092
- C6-H22: 1.092
- C9-H23: 1.077
- C10-H24: 1.079
- C11-H25: 1.076

angle: value (degrees)
- C1-O2-C3: 112.6
- O2-C3-N4: 111.7
- C3-N4-C5: 112.8
- C3-N4-C6: 114.2
- C5-N4-C6: 114.4
- N4-C6-O7: 110.5
- C6-O7-C8: 114.6
- O7-C8-C9: 130.8
- O7-C8-S12: 116.9
- C9-C8-S12: 112.3
- C8-C9-C10: 111.5
- C9-C10-C11: 113.3
- C10-C11-S12: 111.7
- C11-S12-C8: 91.3

**COCN(C)c1cc(Cl)ccn1**

bond: length (Å)
- C1-O2: 1.416
- O2-C3: 1.408
- C3-N4: 1.440
- N4-C5: 1.447
- N4-C6: 1.373
- C6:C7: 1.410
- C7:C8: 1.379
- C8-Cl9: 1.728
- C8:C10: 1.389
- C10:C11: 1.386
- C11:N12: 1.332
- N12:C6: 1.340
- C1-H13: 1.093
- C1-H14: 1.092
- C1-H15: 1.086
- C3-H16: 1.088
- C3-H17: 1.088
- C5-H18: 1.086
- C5-H19: 1.090
- C5-H20: 1.093
- C7-H21: 1.077
- C10-H22: 1.078
- C11-H23: 1.083

angle: value (degrees)
- C1-O2-C3: 112.6
- O2-C3-N4: 113.1
- C3-N4-C5: 116.7
- C3-N4-C6: 121.8
- C5-N4-C6: 119.7
- N4-C6-C7: 120.3
- N4-C6-N12: 117.7
- C7-C6-N12: 122.0
- C6-C7-C8: 117.8
- C7-C8-Cl9: 119.1
- C7-C8-C10: 121.1
- Cl9-C8-C10: 119.7
- C8-C10-C11: 116.2
- C10-C11-N12: 124.8

**COCN(C)c1ccc(/C=C/[C@@H]2O[C@H]2N)cc1**

bond: length (Å)
- C1-O2: 1.412
- O2-C3: 1.411
- C3-N4: 1.430
- N4-C5: 1.444
- N4-C6: 1.385
- C6:C7: 1.408
- C7:C8: 1.382
- C8:C9: 1.401
- C9-C10: 1.462
- C10=C11: 1.339
- C11-C12: 1.469
- C12-O13: 1.452
- O13-C14: 1.437
- C14-N15: 1.412
- C9:C16: 1.394
- C16:C17: 1.389
- C17:C6: 1.401
- C14-C12: 1.458
- C1-H18: 1.095
- C1-H19: 1.085
- C1-H20: 1.092
- C3-H21: 1.089
- C3-H22: 1.093
- C5-H23: 1.093
- C5-H24: 1.086
- C5-H25: 1.093
- C7-H26: 1.079
- C8-H27: 1.081
- C10-H28: 1.086
- C11-H29: 1.084
- C12-H30: 1.087
- C14-H31: 1.083
- N15-H32: 1.011
- N15-H33: 1.010
- C16-H34: 1.083
- C17-H35: 1.079

angle: value (degrees)
- C1-O2-C3: 112.4
- O2-C3-N4: 114.9
- C3-N4-C5: 120.2
- C3-N4-C6: 120.3
- C5-N4-C6: 119.5
- N4-C6-C7: 121.1
- N4-C6-C17: 121.0
- C7-C6-C17: 117.8
- C6-C7-C8: 120.7
- C7-C8-C9: 121.8
- C8-C9-C10: 123.4
- C8-C9-C16: 117.1
- C10-C9-C16: 119.5
- C9-C10-C11: 127.1